Calculated bonds broken and formed (isolated molecules, 298.15 K, bond dissociation enthalpies in kcal/mol, from a machine-learned potential, ±0.6 kcal/mol)

N#CCCC(=S)OCCc1ccccc1 + C → CC#N + CCC(=S)OCCc1ccccc1; broken C-C in N#CCCC(=S)OCCc1ccccc1 121.3, C-H in C 104.7; formed C-C in CC#N 122.3, C-H in CCC(=S)OCCc1ccccc1 101.8; ΔH 226.0 - 224.1 = 1.9 kcal/mol

N#Cc1ccc(COC(=S)CB(O)O)cc1 + C → CCOC(=S)CB(O)O + N#Cc1ccccc1; broken C-C in N#Cc1ccc(COC(=S)CB(O)O)cc1 101.7, C-H in C 104.7; formed C-C in CCOC(=S)CB(O)O 91.0, C-H in N#Cc1ccccc1 113.2; ΔH 206.4 - 204.2 = 2.2 kcal/mol